Computed bonds broken and formed (gas phase, 298.15 K, bond dissociation enthalpies in kJ/mol, ±2 kJ/mol)

CC(C)C(=O)C=CC(N)O + hydrogen sulfide, S → NC(O)S + C=CC(=O)C(C)C
Broken: C-C in CC(C)C(=O)C=CC(N)O 409.2, S-H in hydrogen sulfide, S 380.5
Formed: C-S in NC(O)S 298.7, C-H in C=CC(=O)C(C)C 461.3
ΔH = 789.7 - 760.0 = 29.7 kJ/mol

CC#CCC(C)C + ammonia, N → CC#CCN + propane, CCC
Broken: C-C in CC#CCC(C)C 322.2, N-H in ammonia, N 448.6
Formed: C-N in CC#CCN 307.2, C-H in propane, CCC 411.8
ΔH = 770.8 - 719.0 = 51.8 kJ/mol

FC(F)(F)C1C=CCCC1Cl + methane, C → CC(F)(F)F + ClC1CC=CCC1
Broken: C-C in FC(F)(F)C1C=CCCC1Cl 344.6, C-H in methane, C 438.0
Formed: C-C in CC(F)(F)F 430.4, C-H in ClC1CC=CCC1 352.5
ΔH = 782.6 - 782.9 = -0.3 kJ/mol